Calculated positions (Å) and forces (kJ/mol/Å, ±0.9), a distorted molecule. Atoms in the order of the SMILES, hydrogens last

Cc1ccc([C@H](C)C#N)cc1:

Energy above the relaxed shape: 1048.1 kJ/mol

22
positions, forces
C -2.907 -2.141 -0.561 408.9 456.8 -543.9
C -1.706 -1.046 -0.498 146.1 -1961.7 -1020.9
C -0.387 -1.722 -1.096 -200.6 2118.6 1160.2
C 0.585 -0.560 -0.764 423.6 -1939.5 -1108.8
C 0.464 0.423 -0.116 299.9 1435.0 661.0
C 1.818 1.329 -0.021 -41.4 193.2 208.2
C 2.518 0.992 1.496 -36.3 -78.5 -108.3
C 1.575 2.926 -0.066 230.2 -1547.4 -164.9
N 1.369 3.955 0.145 -238.6 1242.6 215.0
C -0.661 0.868 0.442 -400.4 127.4 84.7
C -1.727 -0.148 0.229 -186.3 1786.0 1153.6
H -3.597 -2.110 0.106 -346.8 -31.4 497.3
H -3.436 -1.635 -1.382 -22.6 -80.6 -52.9
H -2.483 -3.021 -0.904 19.8 -179.7 -18.5
H -0.373 -2.448 -1.546 83.0 -1295.3 -817.7
H 1.723 -0.965 -1.159 -276.0 159.0 102.6
H 2.509 1.153 -0.873 -44.2 -36.3 82.4
H 1.758 1.218 2.474 214.9 -80.3 -297.2
H 3.521 1.488 1.580 -122.3 19.3 13.3
H 2.880 -0.114 1.326 -129.5 166.3 91.0
H -0.899 2.019 0.826 83.0 -341.6 -75.2
H -2.712 0.291 0.673 135.4 -131.9 -61.0